**Tautomeric equilibria, computed (gas phase, 298.15 K, from a machine-learned potential, ±0.03 eV)**

{"tautomer_a": "C=C(C)C1=CC(=C(O)OC)NC(Br)=N1", "tautomer_b": "COC(=O)c1cc(C(C)C)nc(Br)n1", "delta_h_a_to_b_ev": -1.774, "delta_g_a_to_b_ev": -1.746}
{"tautomer_a": "COC(=O)C1=CC(=C(C)C)N=C(Br)N1", "tautomer_b": "COC(=O)c1cc(C(C)C)nc(Br)n1", "delta_h_a_to_b_ev": -0.491, "delta_g_a_to_b_ev": -0.436}
{"tautomer_a": "C=C(C)C1=CC(=C(O)OC)N=C(Br)N1", "tautomer_b": "COC(=O)c1cc(C(C)C)nc(Br)n1", "delta_h_a_to_b_ev": -1.579, "delta_g_a_to_b_ev": -1.567}
{"tautomer_a": "C=C(C)C1=CC(C(=O)OC)N=C(Br)N1", "tautomer_b": "COC(=O)c1cc(C(C)C)nc(Br)n1", "delta_h_a_to_b_ev": -1.028, "delta_g_a_to_b_ev": -1.020}
{"tautomer_a": "C=C(O)c1nc(C(=O)OC)cc(N(C)C)n1", "tautomer_b": "COC(=O)c1cc(N(C)C)nc(C(C)=O)n1", "delta_h_a_to_b_ev": -0.173, "delta_g_a_to_b_ev": -0.210}
{"tautomer_a": "C=C(O)N=c1cc(C(=O)OC)[nH]c(=N)[nH]1", "tautomer_b": "COC(=O)c1cc(NC(C)=O)nc(N)n1", "delta_h_a_to_b_ev": -1.573, "delta_g_a_to_b_ev": -1.601}
{"tautomer_a": "C=C(O)Nc1cc(C(=O)OC)[nH]c(=N)n1", "tautomer_b": "COC(=O)c1cc(NC(C)=O)nc(N)n1", "delta_h_a_to_b_ev": -1.365, "delta_g_a_to_b_ev": -1.407}
{"tautomer_a": "COC(=O)c1cc(N=C(C)O)nc(N)n1", "tautomer_b": "COC(=O)c1cc(NC(C)=O)nc(N)n1", "delta_h_a_to_b_ev": -0.289, "delta_g_a_to_b_ev": -0.328}
{"tautomer_a": "COC(=O)c1cc(NC(C)=O)nc(=N)[nH]1", "tautomer_b": "COC(=O)c1cc(NC(C)=O)nc(N)n1", "delta_h_a_to_b_ev": -0.569, "delta_g_a_to_b_ev": -0.564}
{"tautomer_a": "COC(=O)c1cc(=O)[nH]cn1", "tautomer_b": "COC(=O)c1cc(O)ncn1", "delta_h_a_to_b_ev": 0.006, "delta_g_a_to_b_ev": 0.011}
{"tautomer_a": "COC(=O)c1cc(=O)nc[nH]1", "tautomer_b": "COC(=O)c1cc(O)ncn1", "delta_h_a_to_b_ev": -0.186, "delta_g_a_to_b_ev": -0.166}
{"tautomer_a": "COC(=O)C1=NC=NC(=O)C1", "tautomer_b": "COC(=O)c1cc(O)ncn1", "delta_h_a_to_b_ev": -1.079, "delta_g_a_to_b_ev": -1.042}
{"tautomer_a": "COC(=O)c1nc(C(=N)O)cc(N(C)C)n1", "tautomer_b": "COC(=O)c1nc(C(N)=O)cc(N(C)C)n1", "delta_h_a_to_b_ev": -0.507, "delta_g_a_to_b_ev": -0.526}
{"tautomer_a": "COC(=O)c1nc(=S)cc(Br)[nH]1", "tautomer_b": "COC(=O)c1nc(S)cc(Br)n1", "delta_h_a_to_b_ev": -0.355, "delta_g_a_to_b_ev": -0.355}
{"tautomer_a": "COC(=O)c1nc(Br)cc(=S)[nH]1", "tautomer_b": "COC(=O)c1nc(S)cc(Br)n1", "delta_h_a_to_b_ev": 0.092, "delta_g_a_to_b_ev": 0.078}
{"tautomer_a": "COC(=O)C1=NC(=S)CC(Br)=N1", "tautomer_b": "COC(=O)c1nc(S)cc(Br)n1", "delta_h_a_to_b_ev": -1.115, "delta_g_a_to_b_ev": -1.096}
{"tautomer_a": "COc1cc(C(=O)O)[nH]c(=N)n1", "tautomer_b": "COc1cc(C(=O)O)nc(N)n1", "delta_h_a_to_b_ev": -0.690, "delta_g_a_to_b_ev": -0.682}
{"tautomer_a": "COc1cc(C(=O)O)nc(=N)[nH]1", "tautomer_b": "COc1cc(C(=O)O)nc(N)n1", "delta_h_a_to_b_ev": -0.885, "delta_g_a_to_b_ev": -0.886}
{"tautomer_a": "C=C(O)OC1=NC(OC)=CC(=C(C)C)N1", "tautomer_b": "COc1cc(C(C)C)nc(OC(C)=O)n1", "delta_h_a_to_b_ev": -1.834, "delta_g_a_to_b_ev": -1.837}
{"tautomer_a": "C=C(O)Oc1nc(OC)cc(C(C)C)n1", "tautomer_b": "COc1cc(C(C)C)nc(OC(C)=O)n1", "delta_h_a_to_b_ev": -0.905, "delta_g_a_to_b_ev": -0.949}
{"tautomer_a": "COC1=CC(=C(C)C)NC(OC(C)=O)=N1", "tautomer_b": "COc1cc(C(C)C)nc(OC(C)=O)n1", "delta_h_a_to_b_ev": -1.066, "delta_g_a_to_b_ev": -0.998}
{"tautomer_a": "C=C(O)OC1=NC(=C(C)C)C=C(OC)N1", "tautomer_b": "COc1cc(C(C)C)nc(OC(C)=O)n1", "delta_h_a_to_b_ev": -1.912, "delta_g_a_to_b_ev": -1.906}
{"tautomer_a": "COc1cc(C(=N)O)nc(OC)n1", "tautomer_b": "COc1cc(C(N)=O)nc(OC)n1", "delta_h_a_to_b_ev": -0.514, "delta_g_a_to_b_ev": -0.537}
{"tautomer_a": "C=C(C)C1=NC(=CO)C=C(OC)N1", "tautomer_b": "COc1cc(C=O)nc(C(C)C)n1", "delta_h_a_to_b_ev": -1.263, "delta_g_a_to_b_ev": -1.274}
{"tautomer_a": "C=C(C)C1=NC(OC)=CC(C=O)N1", "tautomer_b": "COc1cc(C=O)nc(C(C)C)n1", "delta_h_a_to_b_ev": -1.450, "delta_g_a_to_b_ev": -1.442}
{"tautomer_a": "COC1=NC(=C(C)C)NC(C=O)=C1", "tautomer_b": "COc1cc(C=O)nc(C(C)C)n1", "delta_h_a_to_b_ev": -0.794, "delta_g_a_to_b_ev": -0.754}
{"tautomer_a": "C=C(C)C1=NC(OC)=CC(=CO)N1", "tautomer_b": "COc1cc(C=O)nc(C(C)C)n1", "delta_h_a_to_b_ev": -1.344, "delta_g_a_to_b_ev": -1.338}
{"tautomer_a": "COC1=CC(=Cc2ccccc2)N=C(F)N1", "tautomer_b": "COc1cc(Cc2ccccc2)nc(F)n1", "delta_h_a_to_b_ev": -1.054, "delta_g_a_to_b_ev": -1.029}
{"tautomer_a": "COC1=CC(=Cc2ccccc2)NC(F)=N1", "tautomer_b": "COc1cc(Cc2ccccc2)nc(F)n1", "delta_h_a_to_b_ev": -0.929, "delta_g_a_to_b_ev": -0.913}
{"tautomer_a": "COc1cc(F)[nH]c(=N)n1", "tautomer_b": "COc1cc(F)nc(N)n1", "delta_h_a_to_b_ev": -0.852, "delta_g_a_to_b_ev": -0.848}
{"tautomer_a": "COc1cc(F)nc(=N)[nH]1", "tautomer_b": "COc1cc(F)nc(N)n1", "delta_h_a_to_b_ev": -0.859, "delta_g_a_to_b_ev": -0.857}